**Bonds broken and formed (computed, isolated molecules, 298.15 K, bond dissociation enthalpies in kJ/mol, ±2 kJ/mol)**

CC(=C=O)[Si](C)(C)C + BrBr -> Br + C[Si](C)(C)C(=C=O)CBr: ΔH -46.7 kJ/mol
  broken: H-C in CC(=C=O)[Si](C)(C)C 380.2, Br-Br in BrBr 192.5
  formed: H-Br in Br 364.7, C-Br in C[Si](C)(C)C(=C=O)CBr 254.7

CC(=O)CCC=C=O + OO -> CC(=O)CC(O)C=C=O + O: ΔH -275.6 kJ/mol
  broken: C-H in CC(=O)CCC=C=O 373.9, O-O in OO 209.5
  formed: C-O in CC(=O)CC(O)C=C=O 362.6, H-O in O 496.4

CC(=O)OC(=C=O)CO + Cl -> CC(=O)Cl + O=C=C(O)CO: ΔH 49.1 kJ/mol
  broken: C-O in CC(=O)OC(=C=O)CO 268.6, Cl-H in Cl 431.1
  formed: C-Cl in CC(=O)Cl 352.4, O-H in O=C=C(O)CO 298.2

CC(=O)OC(C)=C=O + Br -> CBr + CC(=O)OC=C=O: ΔH 20.4 kJ/mol
  broken: C-C in CC(=O)OC(C)=C=O 366.8, Br-H in Br 364.7
  formed: C-Br in CBr 293.5, C-H in CC(=O)OC=C=O 417.6

CC(=O)OCC=C=O + O -> CC(=O)O + O=C=CCO: ΔH 18.3 kJ/mol
  broken: C-O in CC(=O)OCC=C=O 424.4, O-H in O 496.4
  formed: C-O in CC(=O)O 457.5, O-H in O=C=CCO 445.0

CC(C)(C)CC=C=O + ClCl -> CCl + CC(C)(Cl)CC=C=O: ΔH -99.1 kJ/mol
  broken: C-C in CC(C)(C)CC=C=O 367.5, Cl-Cl in ClCl 242.0
  formed: C-Cl in CCl 349.7, C-Cl in CC(C)(Cl)CC=C=O 358.9